# Conformers (calculated, gas phase, atoms numbered as in the SMILES, hydrogens last, machine-learned potential, ±0.4 kJ/mol)

## O=C(O)[C@@H](O)C[C@@]12C[C@H](NC[C@H]3NCCS3)C[C@@H]1NC[C@H]2[N+](=O)[O-]

conformer  shape                                                                                                                   ΔE (kJ/mol)
1          O1-C2-O3-H25 1°; O1-C2-C4-O5 -1°; C2-C4-O5-H27 -2°; C2-C4-C6-C7 168°; C4-C6-C7-C8 57°; hydrogen bond O5-H···O1 2.02 Å   0.00
2          O1-C2-O3-H25 -1°; O1-C2-C4-O5 -158°; C2-C4-O5-H27 -52°; C2-C4-C6-C7 -84°; C4-C6-C7-C8 52°                               1.20
3          O1-C2-O3-H25 -1°; O1-C2-C4-O5 -3°; C2-C4-O5-H27 1°; C2-C4-C6-C7 175°; C4-C6-C7-C8 -50°; hydrogen bond O5-H···O1 2.02 Å  3.42
4          O1-C2-O3-H25 2°; O1-C2-C4-O5 8°; C2-C4-O5-H27 -17°; C2-C4-C6-C7 -75°; C4-C6-C7-C8 63°; hydrogen bond O5-H···O1 2.11 Å   4.15
5          O1-C2-O3-H25 0°; O1-C2-C4-O5 -137°; C2-C4-O5-H27 -50°; C2-C4-C6-C7 156°; C4-C6-C7-C8 59°                                13.45

## O=C(O)[C@@H](O)Cc1c(S)cccc1/C=N/O

conformer  shape                                                                                                                                                        ΔE (kJ/mol)
1          O1-C2-O3-H17 -180°; O1-C2-C4-O5 -4°; C2-C4-O5-H19 2°; C2-C4-C6-C7 156°; C4-C6-C7-C8 94°; hydrogen bond O3-H···N15 1.80 Å; hydrogen bond O5-H···O1 2.00 Å     0.00
2          O1-C2-O3-H17 -178°; O1-C2-C4-O5 170°; C2-C4-O5-H19 153°; C2-C4-C6-C7 -62°; C4-C6-C7-C8 96°; hydrogen bond O3-H···O5 1.84 Å; hydrogen bond O5-H···N15 1.77 Å  9.04
3          O1-C2-O3-H17 0°; O1-C2-C4-O5 0°; C2-C4-O5-H19 -5°; C2-C4-C6-C7 175°; C4-C6-C7-C8 -85°; hydrogen bond O5-H···O1 2.05 Å                                        12.20
4          O1-C2-O3-H17 0°; O1-C2-C4-O5 -1°; C2-C4-O5-H19 -5°; C2-C4-C6-C7 171°; C4-C6-C7-C8 96°; hydrogen bond O5-H···O1 2.05 Å                                        12.49
5          O1-C2-O3-H17 -6°; O1-C2-C4-O5 -21°; C2-C4-O5-H19 23°; C2-C4-C6-C7 -68°; C4-C6-C7-C8 96°; hydrogen bond O5-H···O1 2.12 Å                                      16.38

## O=C(O)[C@@H](O)OB(OC#Cc1ccon1)C1CCCCC1

conformer  shape                                                                                                                                                                      ΔE (kJ/mol)
1          O1-C2-O3-H22 -16°; O1-C2-C4-O5 17°; C2-C4-O5-H24 -7°; C2-C4-O6-B7 -89°; C4-O6-B7-O8 41°; B7 on C16 axial; hydrogen bond O3-H···N15 1.94 Å; hydrogen bond O5-H···O1 1.99 Å  0.00
2          O1-C2-O3-H22 0°; O1-C2-C4-O5 124°; C2-C4-O5-H24 -160°; C2-C4-O6-B7 169°; C4-O6-B7-O8 176°; B7 on C16 equatorial                                                            21.46
3          O1-C2-O3-H22 -1°; O1-C2-C4-O5 110°; C2-C4-O5-H24 -176°; C2-C4-O6-B7 101°; C4-O6-B7-O8 172°; B7 on C16 equatorial                                                           24.02
4          O1-C2-O3-H22 -1°; O1-C2-C4-O5 4°; C2-C4-O5-H24 -175°; C2-C4-O6-B7 102°; C4-O6-B7-O8 -175°; B7 on C16 equatorial                                                            29.49

## O=C(O)[C@@H](O)O[C@@]12CCC[C@@H](S)S[C@]1(/C=N\O)OCC2

conformer  shape                                                                                                                                                      ΔE (kJ/mol)
1          O1-C2-O3-H21 -173°; O1-C2-C4-O5 12°; C2-C4-O5-H23 1°; C2-C4-O6-C7 176°; C4-O6-C7-C8 132°; hydrogen bond O3-H···O17 1.86 Å; hydrogen bond O5-H···O1 2.01 Å  0.00
2          O1-C2-O3-H21 -2°; O1-C2-C4-O5 -22°; C2-C4-O5-H23 31°; C2-C4-O6-C7 151°; C4-O6-C7-C8 64°; hydrogen bond O5-H···O1 2.18 Å                                    6.13
3          O1-C2-O3-H21 -174°; O1-C2-C4-O5 2°; C2-C4-O5-H23 9°; C2-C4-O6-C7 162°; C4-O6-C7-C8 165°; hydrogen bond O3-H···N16 2.19 Å; hydrogen bond O5-H···O1 2.00 Å   19.13

## O=C(O)[C@@H](O)O[C@@]12CCC[C@H](S)S[C@@]1(/C=N\O)OCC2

conformer  shape                                                                                                                                                       ΔE (kJ/mol)
1          O1-C2-O3-H21 -175°; O1-C2-C4-O5 1°; C2-C4-O5-H23 11°; C2-C4-O6-C7 159°; C4-O6-C7-C8 169°; hydrogen bond O5-H···O1 2.04 Å; hydrogen bond O17-H···O18 1.86 Å  0.00
2          O1-C2-O3-H21 -169°; O1-C2-C4-O5 26°; C2-C4-O5-H23 -12°; C2-C4-O6-C7 172°; C4-O6-C7-C8 97°; hydrogen bond O3-H···O6 1.99 Å; hydrogen bond O5-H···O1 2.11 Å   12.77
3          O1-C2-O3-H21 -2°; O1-C2-C4-O5 -20°; C2-C4-O5-H23 30°; C2-C4-O6-C7 147°; C4-O6-C7-C8 58°; hydrogen bond O5-H···O1 2.18 Å; hydrogen bond O17-H···O18 1.81 Å   13.02
4          O1-C2-O3-H21 -2°; O1-C2-C4-O5 -21°; C2-C4-O5-H23 32°; C2-C4-O6-C7 147°; C4-O6-C7-C8 57°; hydrogen bond O5-H···O1 2.19 Å                                     18.70
5          O1-C2-O3-H21 -1°; O1-C2-C4-O5 -19°; C2-C4-O5-H23 28°; C2-C4-O6-C7 168°; C4-O6-C7-C8 179°; hydrogen bond O5-H···O1 2.12 Å                                    18.95

## O=C(O)[C@@H](O)O[C@@]12CCC[C@H](S)S[C@]1(/C=N/O)OCC2

conformer  shape                                                                                                                                                                                        ΔE (kJ/mol)
1          O1-C2-O3-H21 -175°; O1-C2-C4-O5 9°; C2-C4-O5-H23 4°; C2-C4-O6-C7 163°; C4-O6-C7-C8 172°; hydrogen bond O3-H···N16 1.88 Å; hydrogen bond O5-H···O1 2.02 Å                                     0.00
2          O1-C2-O3-H21 -1°; O1-C2-C4-O5 -20°; C2-C4-O5-H23 33°; C2-C4-O6-C7 153°; C4-O6-C7-C8 51°; hydrogen bond O5-H···O1 2.20 Å                                                                      10.41
3          O1-C2-O3-H21 -1°; O1-C2-C4-O5 -21°; C2-C4-O5-H23 29°; C2-C4-O6-C7 164°; C4-O6-C7-C8 179°; hydrogen bond O5-H···O1 2.14 Å                                                                     12.39
4          O1-C2-O3-H21 -1°; O1-C2-C4-O5 -25°; C2-C4-O5-H23 31°; C2-C4-O6-C7 164°; C4-O6-C7-C8 173°; hydrogen bond O5-H···O1 2.14 Å                                                                     14.02
5          O1-C2-O3-H21 -169°; O1-C2-C4-O5 35°; C2-C4-O5-H23 -19°; C2-C4-O6-C7 180°; C4-O6-C7-C8 100°; hydrogen bond O3-H···O6 1.94 Å; hydrogen bond O3-H···N16 1.99 Å; hydrogen bond O5-H···O1 2.14 Å  15.87